Boat cut from germanium, Ge18H26, heated, 1.5 ps at each temperature, calculated:

temperature (K)	bonds left from before heating	pieces	outcome
300	100%	1	holds its shape
700	100%	1	holds its shape
1100	100%	1	holds its shape
1600	100%	1	holds its shape
2200	96%	1	holds its shape


House cut from germanium, Ge35H32, heated, 1.5 ps at each temperature:

temperature (K)  bonds left from before heating  pieces  outcome
300              100%                            1       holds its shape
700              100%                            1       holds its shape
1100             100%                            1       holds its shape
1600             100%                            1       holds its shape
2200             95%                             1       holds its shape


Pyramid cut from germanium, Ge61H56, heated, 1.5 ps at each temperature:

temperature (K),bonds left from before heating,pieces,outcome
300,100%,1,holds its shape
700,100%,1,holds its shape
1100,100%,1,holds its shape
1600,100%,1,holds its shape
2200,93%,1,holds its shape


Spiral cut from silver chloride, Ag13Cl13:

Root-mean-square spreads of the atoms along three axes (Å): as cut 5.9 × 4.9 × 1.3, relaxed 2.2 × 2.1 × 2.0

Energy released: 18.6 eV, ±2%

As cut (Å):
Ag -8.13 -5.41 2.70
Cl -8.10 -5.41 5.39
Cl -8.08 -2.70 2.70
Ag -8.07 -2.70 5.37
Ag -8.10 -0.00 2.73
Cl -8.09 2.70 2.72
Cl -5.41 -8.10 5.39
Ag -5.39 -5.42 5.36
Ag -5.41 2.71 2.71
Ag -5.42 5.38 -0.02
Cl -5.40 5.41 2.74
Ag -2.68 -8.14 5.39
Cl -2.72 5.43 -0.02
Ag -2.72 5.41 2.75
Cl -0.01 -8.11 5.42
Ag -0.00 5.39 -0.03
Cl -0.01 5.38 2.68
Ag 2.66 -8.08 5.41
Cl 2.68 -8.13 8.08
Ag 2.71 2.70 -0.03
Cl 2.70 5.37 -0.00
Cl 5.38 -2.72 -0.01
Ag 5.41 0.03 -0.00
Cl 5.44 2.70 0.01
Ag 5.39 5.40 0.01
Cl 8.13 0.06 -0.01

Relaxed (Å):
Ag -4.21 -3.00 1.22
Cl -4.89 -3.40 3.45
Cl -3.40 -2.46 -0.93
Ag -4.34 -0.88 3.40
Ag -3.48 -0.24 0.29
Cl -5.07 0.98 1.83
Cl -0.36 -4.08 2.23
Ag -2.37 -3.35 3.54
Ag -3.55 2.00 4.45
Ag -3.03 2.69 1.25
Cl -2.81 4.00 3.31
Ag -1.28 -2.46 0.54
Cl -2.38 1.81 -0.93
Ag -0.74 2.60 3.14
Cl -1.61 -0.46 2.58
Ag -0.40 1.21 0.45
Cl -0.17 1.70 5.59
Ag -1.53 -0.41 5.50
Cl -4.12 0.10 5.78
Ag 0.50 -2.55 4.36
Cl 1.39 1.98 2.00
Cl -1.36 -2.87 5.91
Ag 1.57 -1.40 1.45
Cl 2.66 -1.65 3.58
Ag 1.20 0.30 4.10
Cl 0.52 -1.03 -0.65


Stool cut from copper, Cu38:

Root-mean-square spreads of the atoms along three axes (Å): as cut 3.6 × 3.5 × 2.4, relaxed 2.3 × 2.2 × 1.8

Energy released: 30.2 eV, error not measured

As cut (Å):
Cu (-3.61, -3.58, -3.61); Cu (-3.58, -3.61, 0.04); Cu (-3.61, -1.76, 1.81); Cu (-3.59, 1.77, 1.83); Cu (-3.60, 3.60, -3.61); Cu (-3.57, 3.56, 0.01); Cu (-3.58, 5.38, -5.37); Cu (-3.59, 5.40, -1.81); Cu (-1.80, -3.59, -1.77); Cu (-1.81, -3.60, 1.79); Cu (-1.81, 0.03, 1.79); Cu (-1.78, 3.58, -5.38); Cu (-1.82, 3.60, -1.78); Cu (-1.83, 3.61, 1.78); Cu (-1.81, 5.39, -3.61); Cu (-1.80, 5.36, 0.03); Cu (-0.00, -1.80, 1.77); Cu (-0.03, 1.79, 1.81); Cu (1.78, -3.59, 1.80); Cu (1.79, -0.00, 1.78); Cu (1.81, 3.56, 1.79); Cu (3.59, -3.58, -3.61); Cu (3.59, -3.58, 0.01); Cu (3.60, -1.77, 1.80); Cu (3.59, 1.79, 1.79); Cu (3.60, 3.59, -3.58); Cu (3.63, 3.59, 0.01); Cu (3.62, 5.36, -5.37); Cu (3.64, 5.37, -1.77); Cu (5.40, -3.63, -5.39); Cu (5.39, -3.58, -1.82); Cu (5.37, -3.61, 1.78); Cu (5.37, -0.01, 1.78); Cu (5.41, 3.63, -5.40); Cu (5.39, 3.60, -1.78); Cu (5.39, 3.60, 1.80); Cu (5.39, 5.38, -3.60); Cu (5.37, 5.44, -0.02)

Relaxed (Å):
Cu -0.18 -1.13 -3.83
Cu -1.58 -0.99 -1.69
Cu -2.36 -1.11 0.69
Cu -2.00 1.16 2.03
Cu -1.62 1.78 -2.02
Cu -1.82 2.92 0.27
Cu -2.05 3.06 -4.06
Cu -2.26 4.10 -1.86
Cu 0.57 -2.38 -1.94
Cu -1.29 -3.17 -0.53
Cu -0.99 0.68 0.01
Cu -0.36 1.31 -3.98
Cu 0.64 2.33 -0.87
Cu -0.83 4.52 1.82
Cu -0.04 3.63 -2.87
Cu -0.30 4.62 -0.55
Cu 0.01 -1.47 0.36
Cu 0.22 2.34 1.61
Cu 1.23 -3.47 0.17
Cu 1.36 0.44 0.57
Cu 1.52 4.39 1.03
Cu 0.47 0.18 -1.93
Cu 2.42 -1.48 -0.65
Cu 2.11 -1.51 1.74
Cu 2.52 1.29 2.48
Cu 1.84 2.00 -3.25
Cu 2.71 2.45 0.39
Cu 2.18 4.30 -3.82
Cu 1.99 4.25 -1.41
Cu 2.31 -0.83 -3.09
Cu 2.80 0.84 -1.42
Cu 4.58 -0.70 -1.54
Cu 3.83 0.11 0.75
Cu 4.20 0.92 -3.32
Cu 4.97 1.72 -0.76
Cu 4.71 2.33 1.63
Cu 3.83 3.12 -2.37
Cu 4.17 4.14 -0.12


Wagon cut from silver chloride, Ag29Cl29:

Root-mean-square spreads of the atoms along three axes (Å): as cut 4.8 × 4.3 × 2.0, relaxed 4.0 × 2.9 × 2.2

Energy released: 19.4 eV, ±2%